**Computed enthalpies of isomers (gas phase, 298.15 K)**

C15H23NO3 (±3 kJ/mol):

{"isomer": "CC(=O)N[C@H]1CC[C@H]2[C@H](C1)[C@@H](C=O)CC[C@@H]2C(C)=O", "relative_enthalpy_kj_per_mol": 0}
{"isomer": "CC(C)(C)c1[nH]cc(C(=O)OC2CCCCC2)c1O", "relative_enthalpy_kj_per_mol": 5}
{"isomer": "CC[C@H](O[C@H]1CC[C@H](C(=O)OC)C1)c1ccn(C)c1", "relative_enthalpy_kj_per_mol": 127}
{"isomer": "OCCc1ccc(N[C@H](CO)[C@H]2CCCOC2)cc1", "relative_enthalpy_kj_per_mol": 153}

C15H18N4O2Si (±4 kJ/mol):

{"isomer": "C[Si](C)(C)OCCc1ccc(/C=N/c2ncon2)cc1C#N", "relative_enthalpy_kj_per_mol": 0}
{"isomer": "CC(=O)C[Si@](C)(C#Cc1ncco1)C[C@H](C)c1ncncn1", "relative_enthalpy_kj_per_mol": 119}

C15H23NO4S (±1.3 kJ/mol):

{"isomer": "C[C@H](O)c1ccccc1N(C)[C@H]1COCC[C@@H]1S(C)(=O)=O", "relative_enthalpy_kj_per_mol": 0}
{"isomer": "C[C@H](O)c1ccccc1N(C)[C@@H]1COCC[C@H]1S(C)(=O)=O", "relative_enthalpy_kj_per_mol": 9}
{"isomer": "C[C@H](O)c1ccccc1N(C)[C@H]1COCC[C@H]1S(C)(=O)=O", "relative_enthalpy_kj_per_mol": 10}
{"isomer": "C[C@H](O)c1ccccc1N(C)[C@@H]1COCC[C@@H]1S(C)(=O)=O", "relative_enthalpy_kj_per_mol": 15}

C8H14O2 (±0.8 kJ/mol):

{"isomer": "CC(C)CO/C=C/[C@H]1CO1", "relative_enthalpy_kj_per_mol": 0}
{"isomer": "CC(C)CO/C=C\\[C@H]1CO1", "relative_enthalpy_kj_per_mol": 6}